Computed conformers (gas phase, atoms numbered as in the SMILES, hydrogens last, ±0.1 kcal/mol)

OB(O)[C@H](O)/C=C/c1ccccc1

conformer: shape, relative energy (kcal/mol)
- 1: H14-O1-B2-O3 1°; O1-B2-O3-H15 179°; O1-B2-C4-O5 -177°; B2-C4-O5-H17 -179°; B2-C4-C6-C7 111°; hydrogen bond O3-H···O5 2.14 Å, 0.00
- 2: H14-O1-B2-O3 0°; O1-B2-O3-H15 179°; O1-B2-C4-O5 -174°; B2-C4-O5-H17 -173°; B2-C4-C6-C7 -118°; hydrogen bond O3-H···O5 2.11 Å, 0.66
- 3: H14-O1-B2-O3 -179°; O1-B2-O3-H15 176°; O1-B2-C4-O5 -8°; B2-C4-O5-H17 -180°; B2-C4-C6-C7 -110°; hydrogen bond O1-H···O5 2.13 Å, 1.81
- 4: H14-O1-B2-O3 1°; O1-B2-O3-H15 -1°; O1-B2-C4-O5 -176°; B2-C4-O5-H17 -5°; B2-C4-C6-C7 117°; hydrogen bond O5-H···O3 2.14 Å, 5.95

OB(O)[C@H](O)/C=C\c1ccccc1

- 1: H14-O1-B2-O3 0°; O1-B2-O3-H15 178°; O1-B2-C4-O5 -175°; B2-C4-O5-H17 -177°; B2-C4-C6-C7 -110°; hydrogen bond O3-H···O5 2.10 Å, 0.00
- 2: H14-O1-B2-O3 172°; O1-B2-O3-H15 -178°; O1-B2-C4-O5 164°; B2-C4-O5-H17 174°; B2-C4-C6-C7 -104°; hydrogen bond O3-H···O5 2.15 Å, 2.46
- 3: H14-O1-B2-O3 179°; O1-B2-O3-H15 180°; O1-B2-C4-O5 1°; B2-C4-O5-H17 177°; B2-C4-C6-C7 -85°; hydrogen bond O1-H···O5 2.12 Å, 3.23
- 4: H14-O1-B2-O3 0°; O1-B2-O3-H15 2°; O1-B2-C4-O5 18°; B2-C4-O5-H17 -16°; B2-C4-C6-C7 -108°; hydrogen bond O5-H···O1 2.15 Å, 7.11

OB(O)[C@H](O)/C=C\c1ccco1

- 1: H13-O1-B2-O3 1°; O1-B2-O3-H14 177°; O1-B2-C4-O5 -171°; B2-C4-O5-H16 -176°; B2-C4-C6-C7 -102°; hydrogen bond O3-H···O5 2.11 Å, 0.00
- 2: H13-O1-B2-O3 -178°; O1-B2-O3-H14 178°; O1-B2-C4-O5 -172°; B2-C4-O5-H16 179°; B2-C4-C6-C7 -92°; hydrogen bond O3-H···O5 2.11 Å, 0.22
- 3: H13-O1-B2-O3 178°; O1-B2-O3-H14 -1°; O1-B2-C4-O5 171°; B2-C4-O5-H16 12°; B2-C4-C6-C7 -83°; hydrogen bond O5-H···O3 2.13 Å, 2.19
- 4: H13-O1-B2-O3 0°; O1-B2-O3-H14 179°; O1-B2-C4-O5 18°; B2-C4-O5-H16 179°; B2-C4-C6-C7 -91°, 3.08
- 5: H13-O1-B2-O3 -179°; O1-B2-O3-H14 179°; O1-B2-C4-O5 0°; B2-C4-O5-H16 -159°; B2-C4-C6-C7 -153°; hydrogen bond O1-H···O5 2.12 Å, 4.15

OB(O)/C=C/[C@H](O)CCl

- 1: H10-O1-B2-O3 0°; O1-B2-O3-H11 177°; O1-B2-C4-C5 171°; C4-C5-C6-O7 -142°; C5-C6-O7-H15 -172°, 0.00
- 2: H10-O1-B2-O3 0°; O1-B2-O3-H11 1°; O1-B2-C4-C5 -178°; C4-C5-C6-O7 -140°; C5-C6-O7-H15 -172°, 2.22
- 3: H10-O1-B2-O3 0°; O1-B2-O3-H11 0°; O1-B2-C4-C5 -180°; C4-C5-C6-O7 9°; C5-C6-O7-H15 63°, 3.84
- 4: H10-O1-B2-O3 0°; O1-B2-O3-H11 -1°; O1-B2-C4-C5 1°; C4-C5-C6-O7 -128°; C5-C6-O7-H15 -70°, 5.49

OB(O)/C=C\[C@H](O)CCl

- 1: H10-O1-B2-O3 0°; O1-B2-O3-H11 -175°; O1-B2-C4-C5 -156°; C4-C5-C6-O7 -62°; C5-C6-O7-H15 -41°; hydrogen bond O3-H···O7 1.84 Å, 0.00
- 2: H10-O1-B2-O3 0°; O1-B2-O3-H11 -2°; O1-B2-C4-C5 172°; C4-C5-C6-O7 -157°; C5-C6-O7-H15 -175°, 2.70
- 3: H10-O1-B2-O3 6°; O1-B2-O3-H11 -6°; O1-B2-C4-C5 73°; C4-C5-C6-O7 28°; C5-C6-O7-H15 -167°, 4.87
- 4: H10-O1-B2-O3 0°; O1-B2-O3-H11 3°; O1-B2-C4-C5 -164°; C4-C5-C6-O7 -80°; C5-C6-O7-H15 73°; hydrogen bond O7-H···O3 2.16 Å, 5.25

OB(O)/C=C/[C@H](O)Cl

- 1: H9-O1-B2-O3 -180°; O1-B2-O3-H10 1°; O1-B2-C4-C5 -179°; C4-C5-C6-O7 -1°; C5-C6-O7-H14 178°, 0.00
- 2: H9-O1-B2-O3 180°; O1-B2-O3-H10 0°; O1-B2-C4-C5 178°; C4-C5-C6-O7 -122°; C5-C6-O7-H14 -53°, 0.57
- 3: H9-O1-B2-O3 180°; O1-B2-O3-H10 0°; O1-B2-C4-C5 -180°; C4-C5-C6-O7 -130°; C5-C6-O7-H14 -178°, 0.57